# Computed conformers (gas phase, atoms numbered as in the SMILES, hydrogens last, machine-learned potential, ±0.1 kcal/mol)

## C=C/C=C/Cc1cccs1

conformer	shape	energy above the lowest (kcal/mol)
1	C1-C2-C3-C4 -180°; C3-C4-C5-C6 122°; C4-C5-C6-C7 128°	0.00
2	C1-C2-C3-C4 180°; C3-C4-C5-C6 -4°; C4-C5-C6-C7 95°	0.17
3	C1-C2-C3-C4 -180°; C3-C4-C5-C6 -121°; C4-C5-C6-C7 98°	0.65
4	C1-C2-C3-C4 35°; C3-C4-C5-C6 3°; C4-C5-C6-C7 -95°	3.19
5	C1-C2-C3-C4 35°; C3-C4-C5-C6 -4°; C4-C5-C6-C7 93°	3.20

## C=C/C=C\Cc1cccs1

conformer	shape	energy above the lowest (kcal/mol)
1	C1-C2-C3-C4 -180°; C3-C4-C5-C6 114°; C4-C5-C6-C7 129°	0.00
2	C1-C2-C3-C4 -179°; C3-C4-C5-C6 -106°; C4-C5-C6-C7 26°	0.12
3	C1-C2-C3-C4 180°; C3-C4-C5-C6 -100°; C4-C5-C6-C7 33°	0.13
4	C1-C2-C3-C4 -180°; C3-C4-C5-C6 114°; C4-C5-C6-C7 -74°	0.62

## C=CCC#CC

conformer	shape	energy above the lowest (kcal/mol)
1	C1-C2-C3-C4 0°	0.00
2	C1-C2-C3-C4 0°	0.00
3	C1-C2-C3-C4 124°	0.65

## C=CCC(F)F

conformer	shape	energy above the lowest (kcal/mol)
1	C1-C2-C3-C4 119°; C2-C3-C4-F5 180°	0.00
2	C1-C2-C3-C4 123°; C2-C3-C4-F5 -59°	0.79
3	C1-C2-C3-C4 9°; C2-C3-C4-F5 -70°	1.25
4	C1-C2-C3-C4 0°; C2-C3-C4-F5 59°	2.50